Electron affinities of radicals, computed (gas phase, 298.15 K, ±0.6 kcal/mol)

{"radical": "[NH]C(=O)C1CCC(=O)C(Cc2ccccc2)C1", "anion": "[NH-]C(=O)C1CCC(=O)C(Cc2ccccc2)C1", "electron_affinity_kcal_per_mol": 78.2}
{"radical": "NC(=O)[C]1CCC(=O)C(Cc2ccccc2)C1", "anion": "NC(=O)[C-]1CCC(=O)C(Cc2ccccc2)C1", "electron_affinity_kcal_per_mol": 40.9}
{"radical": "NC(=O)C1C[CH]C(=O)C(Cc2ccccc2)C1", "anion": "NC(=O)C1C[CH-]C(=O)C(Cc2ccccc2)C1", "electron_affinity_kcal_per_mol": 45.6}
{"radical": "NC(=O)C1CCC(=O)[C](Cc2ccccc2)C1", "anion": "NC(=O)C1CCC(=O)[C-](Cc2ccccc2)C1", "electron_affinity_kcal_per_mol": 45.4}
{"radical": "[O]C(=O)C1CCCC([N+](=O)[O-])C1", "anion": "O=C([O-])C1CCCC([N+](=O)[O-])C1", "electron_affinity_kcal_per_mol": 90.0}
{"radical": "O=C(O)[C]1CCCC([N+](=O)[O-])C1", "anion": "O=C(O)[C-]1CCCC([N+](=O)[O-])C1", "electron_affinity_kcal_per_mol": 49.1}
{"radical": "Cc1ccc(C([O])(C#N)C[N+](=O)[O-])cc1", "anion": "Cc1ccc(C([O-])(C#N)C[N+](=O)[O-])cc1", "electron_affinity_kcal_per_mol": 86.4}
{"radical": "N#C[CH]C=NCCc1ccccc1", "anion": "N#C[CH-]C=NCCc1ccccc1", "electron_affinity_kcal_per_mol": 53.0}
{"radical": "[CH2]C(=O)NC(CCC(=O)O)C[N+](=O)[O-]", "anion": "[CH2-]C(=O)NC(CCC(=O)O)C[N+](=O)[O-]", "electron_affinity_kcal_per_mol": 46.3}
{"radical": "CC(=O)[N]C(CCC(=O)O)C[N+](=O)[O-]", "anion": "CC(=O)[N-]C(CCC(=O)O)C[N+](=O)[O-]", "electron_affinity_kcal_per_mol": 79.8}
{"radical": "CC(=O)NC(C[CH]C(=O)O)C[N+](=O)[O-]", "anion": "CC(=O)NC(C[CH-]C(=O)O)C[N+](=O)[O-]", "electron_affinity_kcal_per_mol": 63.7}
{"radical": "CC(=O)NC(CCC([O])=O)C[N+](=O)[O-]", "anion": "CC(=O)NC(CCC(=O)[O-])C[N+](=O)[O-]", "electron_affinity_kcal_per_mol": 100.7}
{"radical": "COC(C[O])=NCSC", "anion": "COC(C[O-])=NCSC", "electron_affinity_kcal_per_mol": 56.2}
{"radical": "CCC1(N(C)C)CNCC([S])C1S(N)(=O)=O", "anion": "CCC1(N(C)C)CNCC([S-])C1S(N)(=O)=O", "electron_affinity_kcal_per_mol": 61.8}
{"radical": "CCC1(N(C)C)CNCC(S)C1S([NH])(=O)=O", "anion": "CCC1(N(C)C)CNCC(S)C1S([NH-])(=O)=O", "electron_affinity_kcal_per_mol": 83.9}